# Computed bond strengths (isolated molecules, 298.15 K, some bonds left out, from a machine-learned potential, ±0.02 eV)

## CC(C=O)N=[N+]=[N-]

bond: radicals formed; bond dissociation enthalpy (eV)
C-N: C[CH]C=O + [N]=[N+]=[N-]; 2.630
C-C: [CH3] (methyl radical) + [N-]=[N+]=N[CH]C=O; 3.036
C-C: C[CH]N=[N+]=[N-] + [CH]=O (formyl radical); 3.124
C-H: C[C](C=O)N=[N+]=[N-] + [H] (hydrogen atom); 3.332
C-H: CC([C]=O)N=[N+]=[N-] + [H] (hydrogen atom); 3.865
C-H: [CH2]C(C=O)N=[N+]=[N-] + [H] (hydrogen atom); 4.464

## Cc1sc(C(F)Cl)cc1S(N)(=O)=O

C-Cl: Cc1sc([CH]F)cc1S(N)(=O)=O + [Cl] (chlorine atom); 3.093
N-S: Cc1sc(C(F)Cl)cc1[S](=O)=O + [NH2] (amino radical); 3.355
C-H: Cc1sc([C](F)Cl)cc1S(N)(=O)=O + [H] (hydrogen atom); 3.792
C-H: [CH2]c1sc(C(F)Cl)cc1S(N)(=O)=O + [H] (hydrogen atom); 3.806
C-F: Cc1sc([CH]Cl)cc1S(N)(=O)=O + [F] (fluorine atom); 4.174
N-H: Cc1sc(C(F)Cl)cc1S([NH])(=O)=O + [H] (hydrogen atom); 4.597
C-C: Cc1s[c]cc1S(N)(=O)=O + F[CH]Cl; 4.631
C-C: [CH3] (methyl radical) + NS(=O)(=O)c1[c]sc(C(F)Cl)c1; 4.847
C-H: Cc1sc(C(F)Cl)[c]c1S(N)(=O)=O + [H] (hydrogen atom); 5.112

## N#Cc1cc(CN)ccn1

C-N: [CH2]c1ccnc(C#N)c1 + [NH2] (amino radical); 3.237
C-H: N#Cc1cc([CH]N)ccn1 + [H] (hydrogen atom); 3.411
C-C: N#Cc1c[c]ccn1 + [CH2]N; 4.194
N-H: N#Cc1cc(C[NH])ccn1 + [H] (hydrogen atom); 4.346
C-H: N#Cc1cc(CN)c[c]n1 + [H] (hydrogen atom); 4.693
C-H: N#Cc1cc(CN)[c]cn1 + [H] (hydrogen atom); 4.931
C-H: N#Cc1[c]c(CN)ccn1 + [H] (hydrogen atom); 4.958
C-C: [C]#N + NCc1c[c]ncc1; 5.489

## C=Cc1cnnc(C(=O)O)n1

C-C: C=Cc1cnn[c]n1 + O=[C]O; 4.314
C-H: C=[C]c1cnnc(C(=O)O)n1 + [H] (hydrogen atom); 4.606
C-H: C=Cc1[c]nnc(C(=O)O)n1 + [H] (hydrogen atom); 4.722
C-O: C=Cc1cnnc([C]=O)n1 + [OH] (hydroxyl radical); 4.804
O-H: C=Cc1cnnc(C([O])=O)n1 + [H] (hydrogen atom); 4.836
C-H: [CH]=Cc1cnnc(C(=O)O)n1 + [H] (hydrogen atom); 4.850
C-C: [CH]=C (vinyl radical) + O=C(O)c1n[c]cnn1; 4.923

## CC(=O)OCCCCCS(C)(=O)=O

C-S: CC(=O)OCCCCC[S](=O)=O + [CH3] (methyl radical); 3.110
C-S: [CH2]CCCCOC(C)=O + C[S](=O)=O; 3.176
C-C: [CH2]CCOC(C)=O + [CH2]CS(C)(=O)=O; 3.881
C-O: CC([O])=O + [CH2]CCCCS(C)(=O)=O; 3.911
C-C: [CH2]OC(C)=O + [CH2]CCCS(C)(=O)=O; 3.924
C-C: [CH2]COC(C)=O + [CH2]CCS(C)(=O)=O; 3.965
C-C: [CH2]CCCOC(C)=O + [CH2]S(C)(=O)=O; 4.056
C-C: [CH3] (methyl radical) + CS(=O)(=O)CCCCCO[C]=O; 4.092
C-H: CC(=O)O[CH]CCCCS(C)(=O)=O + [H] (hydrogen atom); 4.213
C-H: CC(=O)OC[CH]CCCS(C)(=O)=O + [H] (hydrogen atom); 4.220
C-H: CC(=O)OCCC[CH]CS(C)(=O)=O + [H] (hydrogen atom); 4.226
C-H: CC(=O)OCC[CH]CCS(C)(=O)=O + [H] (hydrogen atom); 4.247
C-H: [CH2]C(=O)OCCCCCS(C)(=O)=O + [H] (hydrogen atom); 4.275
C-H: CC(=O)OCCCC[CH]S(C)(=O)=O + [H] (hydrogen atom); 4.341
C-O: C[C]=O (acetyl radical) + CS(=O)(=O)CCCCC[O]; 4.351
C-H: [CH2]S(=O)(=O)CCCCCOC(C)=O + [H] (hydrogen atom); 4.538

## COc1cnc(F)nc1

C-O: [CH3] (methyl radical) + [O]c1cnc(F)nc1; 2.907
C-H: [CH2]Oc1cnc(F)nc1 + [H] (hydrogen atom); 4.269
C-O: C[O] (methoxy radical) + Fc1nc[c]cn1; 4.442
C-H: COc1[c]nc(F)nc1 + [H] (hydrogen atom); 4.628
C-F: COc1cn[c]nc1 + [F] (fluorine atom); 5.606

## O=C1CCC(C2CCC2)N1

C-C: O=C1CC[CH]N1 + [CH]1CCC1; 3.710
C-H: O=C1CC[C](C2CCC2)N1 + [H] (hydrogen atom); 3.984
C-H: O=C1[CH]CC(C2CCC2)N1 + [H] (hydrogen atom); 4.134
C-H: O=C1C[CH]C(C2CCC2)N1 + [H] (hydrogen atom); 4.264
C-H: O=C1CCC([C]2CCC2)N1 + [H] (hydrogen atom); 4.298
C-H: O=C1CCC(C2[CH]CC2)N1 + [H] (hydrogen atom); 4.330
C-H: O=C1CCC(C2C[CH]C2)N1 + [H] (hydrogen atom); 4.342
N-H: O=C1CCC(C2CCC2)[N]1 + [H] (hydrogen atom); 4.686

## CN(C)CC=Cc1cccc(C#N)c1

C-N: C[N]C + [CH2]C=Cc1cccc(C#N)c1; 2.648
C-H: CN(C)[CH]C=Cc1cccc(C#N)c1 + [H] (hydrogen atom); 3.349
C-N: [CH3] (methyl radical) + C[N]CC=Cc1cccc(C#N)c1; 3.429
C-H: [CH2]N(C)CC=Cc1cccc(C#N)c1 + [H] (hydrogen atom); 4.034
C-C: [CH2]N(C)C + [CH]=Cc1cccc(C#N)c1; 4.052
C-H: CN(C)CC=[C]c1cccc(C#N)c1 + [H] (hydrogen atom); 4.531
C-H: CN(C)C[C]=Cc1cccc(C#N)c1 + [H] (hydrogen atom); 4.744
C-H: CN(C)CC=Cc1[c]ccc(C#N)c1 + [H] (hydrogen atom); 4.880
C-H: CN(C)CC=Cc1c[c]cc(C#N)c1 + [H] (hydrogen atom); 4.911
C-H: CN(C)CC=Cc1[c]c(C#N)ccc1 + [H] (hydrogen atom); 4.943
C-H: CN(C)CC=Cc1cc[c]c(C#N)c1 + [H] (hydrogen atom); 4.982
C-C: [CH]=CCN(C)C + N#Cc1c[c]ccc1; 5.107
C-C: CN(C)CC=Cc1c[c]ccc1 + [C]#N; 5.796